## Acidities (computed, gas phase, 298.15 K, ±2 kJ/mol)

### NCc1c[nH]cn1

ion formed,atom,deprotonation enthalpy (kJ/mol)
NCc1c[n-]cn1,N,1449.6
[NH-]Cc1c[nH]cn1,N,1659.1

### CC(C)c1ccc(C(C)(C)C)[nH]1

ion formed,atom,deprotonation enthalpy (kJ/mol)
CC(C)c1ccc(C(C)(C)C)[n-]1,N,1480.6

### CSc1cc(C(C)=O)on1

ion formed,atom,deprotonation enthalpy (kJ/mol)
[CH2-]C(=O)c1cc(SC)no1,C,1476.7

### CC(=O)OCC(=O)OC(C)Cc1ccccc1

ion formed,atom,deprotonation enthalpy (kJ/mol)
[CH2-]C(=O)OCC(=O)OC(C)Cc1ccccc1,C,1517.4

### OCCc1ccncc1

ion formed,atom,deprotonation enthalpy (kJ/mol)
[O-]CCc1ccncc1,O,1534.3

### Oc1cccc(C=CCBr)c1

ion formed,atom,deprotonation enthalpy (kJ/mol)
[O-]c1cccc(C=CCBr)c1,O,1433.2

### CC(C[SiH3])OC(=O)Cc1cccs1

ion formed,atom,deprotonation enthalpy (kJ/mol)
CC(C[SiH3])OC(=O)[CH-]c1cccs1,C,1458.7